Computed tautomeric equilibria (gas phase, 298.15 K, machine-learned potential, ±2 kJ/mol)

tautomer A: tautomer B; ΔH (A to B) (kJ/mol); ΔG (A to B) (kJ/mol)
CC(=O)OCC(C)OC(=O)CS: CC(=O)OCC(C)OC(O)=CS; 95; 95
CC(=O)OCC(C)OC(=O)CS: C=C(O)OCC(C)OC(=O)CS; 116; 115
CC(=O)OCC(C)OC(=O)CS: C=C(O)OCC(C)OC(O)=CS; 216; 215
CC(=O)OCC(C)OC(=O)CS: C=C(O)OCC(C)OC(O)C=S; 232; 233
CC(C)CC(C)OC(=O)CCc1ccccc1: CC(C)CC(C)OC(O)=CCc1ccccc1; 118; 115